Conformers of C[Si](C)(C)[C@@H](Cl)CCF (calculated, isolated molecules, atoms numbered as in the SMILES, hydrogens last, ±0.1 kcal/mol)

conformer,shape,energy above the lowest (kcal/mol)
1,C1-Si2-C5-Cl6 58°; Si2-C5-C7-C8 172°; C5-C7-C8-F9 -62°,0.00
2,C1-Si2-C5-Cl6 71°; Si2-C5-C7-C8 -61°; C5-C7-C8-F9 72°,0.88
3,C1-Si2-C5-Cl6 178°; Si2-C5-C7-C8 176°; C5-C7-C8-F9 -176°,0.92
4,C1-Si2-C5-Cl6 -172°; Si2-C5-C7-C8 -58°; C5-C7-C8-F9 -177°,2.12
5,C1-Si2-C5-Cl6 49°; Si2-C5-C7-C8 63°; C5-C7-C8-F9 55°,2.22